# Enthalpies of homolysis, computed (isolated molecules, 298.15 K, some bonds left out, from a machine-learned potential, ±0.5 kcal/mol)

## O=C1CC(F)CCN1Cc1ccccc1

| bond | radicals formed | enthalpy of homolysis (kcal/mol) |
| --- | --- | --- |
| C-N | O=C1CC(F)CC[N]1 + benzyl radical ([CH2]c1ccccc1) | 82.3 |
| C-H | O=C1CC(F)CCN1[CH]c1ccccc1 + hydrogen atom ([H]) | 88.1 |
| C-H | O=C1CC(F)C[CH]N1Cc1ccccc1 + hydrogen atom ([H]) | 91.8 |
| C-H | O=C1[CH]C(F)CCN1Cc1ccccc1 + hydrogen atom ([H]) | 96.3 |
| C-C | [CH2]N1CCC(F)CC1=O + phenyl radical ([c]1ccccc1) | 97.0 |
| C-H | O=C1C[C](F)CCN1Cc1ccccc1 + hydrogen atom ([H]) | 99.2 |
| C-H | O=C1CC(F)[CH]CN1Cc1ccccc1 + hydrogen atom ([H]) | 100.9 |
| C-H | O=C1CC(F)CCN1Cc1[c]cccc1 + hydrogen atom ([H]) | 112.5 |
| C-H | O=C1CC(F)CCN1Cc1c[c]ccc1 + hydrogen atom ([H]) | 112.5 |
| C-H | O=C1CC(F)CCN1Cc1cc[c]cc1 + hydrogen atom ([H]) | 112.8 |
| C-F | O=C1C[CH]CCN1Cc1ccccc1 + fluorine atom ([F]) | 114.5 |

## CC(C)(C)COC(=O)C(N)CN

| bond | radicals formed | enthalpy of homolysis (kcal/mol) |
| --- | --- | --- |
| C-C | CC(C)(C)COC(=O)[CH]N + [CH2]N | 65.0 |
| C-H | CC(C)(C)COC(=O)[C](N)CN + hydrogen atom ([H]) | 79.6 |
| C-N | CC(C)(C)COC(=O)[CH]CN + amino radical ([NH2]) | 82.8 |
| C-C | CC(C)(C)CO[C]=O + N[CH]CN | 85.4 |
| C-N | [CH2]C(N)C(=O)OCC(C)(C)C + amino radical ([NH2]) | 87.4 |
| C-C | methyl radical ([CH3]) + C[C](C)COC(=O)C(N)CN | 87.8 |
| C-C | tert-butyl radical (C[C](C)C) + [CH2]OC(=O)C(N)CN | 88.0 |
| C-H | CC(C)(C)COC(=O)C(N)[CH]N + hydrogen atom ([H]) | 93.3 |
| C-O | CC(C)(C)C[O] + NCC(N)[C]=O | 98.6 |
| C-H | CC(C)(C)[CH]OC(=O)C(N)CN + hydrogen atom ([H]) | 99.0 |
| N-H | CC(C)(C)COC(=O)C(N)C[NH] + hydrogen atom ([H]) | 100.5 |
| N-H | CC(C)(C)COC(=O)C([NH])CN + hydrogen atom ([H]) | 101.3 |
| C-H | [CH2]C(C)(C)COC(=O)C(N)CN + hydrogen atom ([H]) | 102.7 |

## O=C(O)CC(O)CC(=O)O

| bond | radicals formed | enthalpy of homolysis (kcal/mol) |
| --- | --- | --- |
| C-C | [CH2]C(=O)O + O=C(O)C[CH]O | 83.5 |
| C-C | O=[C]O + [CH2]C(O)CC(=O)O | 94.2 |
| C-H | O=C(O)C[C](O)CC(=O)O + hydrogen atom ([H]) | 94.9 |
| C-H | O=C(O)[CH]C(O)CC(=O)O + hydrogen atom ([H]) | 95.7 |
| C-O | O=C(O)C[CH]CC(=O)O + hydroxyl radical ([OH]) | 98.5 |
| O-H | [O]C(CC(=O)O)CC(=O)O + hydrogen atom ([H]) | 109.5 |
| C-O | O=[C]CC(O)CC(=O)O + hydroxyl radical ([OH]) | 110.0 |
| O-H | [O]C(=O)CC(O)CC(=O)O + hydrogen atom ([H]) | 111.1 |

## CC(=O)Nc1nc(N)co1

| bond | radicals formed | enthalpy of homolysis (kcal/mol) |
| --- | --- | --- |
| C-N | acetyl radical (C[C]=O) + [NH]c1nc(N)co1 | 73.0 |
| N-H | CC(=O)Nc1nc([NH])co1 + hydrogen atom ([H]) | 85.8 |
| N-H | CC(=O)[N]c1nc(N)co1 + hydrogen atom ([H]) | 88.2 |
| C-C | methyl radical ([CH3]) + Nc1coc(N[C]=O)n1 | 90.3 |
| C-H | [CH2]C(=O)Nc1nc(N)co1 + hydrogen atom ([H]) | 98.0 |
| C-N | CC(=O)Nc1n[c]co1 + amino radical ([NH2]) | 110.7 |
| C-H | CC(=O)Nc1nc(N)[c]o1 + hydrogen atom ([H]) | 112.8 |
| C-N | CC([NH])=O + Nc1co[c]n1 | 118.3 |

## C#Cc1cccc(C(=O)OCC(N)=O)c1

| bond | radicals formed | enthalpy of homolysis (kcal/mol) |
| --- | --- | --- |
| C-O | C#Cc1cccc(C([O])=O)c1 + [CH2]C(N)=O | 84.8 |
| C-C | C#Cc1cccc(C(=O)O[CH2])c1 + N[C]=O | 85.2 |
| C-H | C#Cc1cccc(C(=O)O[CH]C(N)=O)c1 + hydrogen atom ([H]) | 92.6 |
| C-O | C#Cc1cccc([C]=O)c1 + NC(=O)C[O] | 98.2 |
| C-N | C#Cc1cccc(C(=O)OC[C]=O)c1 + amino radical ([NH2]) | 99.8 |
| C-C | C#Cc1c[c]ccc1 + NC(=O)CO[C]=O | 107.7 |
| N-H | C#Cc1cccc(C(=O)OCC([NH])=O)c1 + hydrogen atom ([H]) | 113.0 |
| C-H | C#Cc1cc[c]c(C(=O)OCC(N)=O)c1 + hydrogen atom ([H]) | 113.3 |
| C-H | C#Cc1c[c]cc(C(=O)OCC(N)=O)c1 + hydrogen atom ([H]) | 113.4 |
| C-H | C#Cc1[c]c(C(=O)OCC(N)=O)ccc1 + hydrogen atom ([H]) | 113.9 |
| C-H | C#Cc1[c]ccc(C(=O)OCC(N)=O)c1 + hydrogen atom ([H]) | 114.2 |
| C-H | [C]#Cc1cccc(C(=O)OCC(N)=O)c1 + hydrogen atom ([H]) | 131.5 |
| C-C | [C]#C + NC(=O)COC(=O)c1c[c]ccc1 | 139.6 |

## N#CCC(O)C(O)CCF

| bond | radicals formed | enthalpy of homolysis (kcal/mol) |
| --- | --- | --- |
| C-C | [CH2]C#N + O[CH]C(O)CCF | 81.5 |
| C-C | N#CC[CH]O + O[CH]CCF | 86.3 |
| C-C | N#CCC(O)[CH]O + [CH2]CF | 89.8 |
| C-C | [CH2]C(O)C(O)CC#N + [CH2]F | 94.5 |
| C-H | N#CCC(O)[C](O)CCF + hydrogen atom ([H]) | 95.1 |
| C-H | N#C[CH]C(O)C(O)CCF + hydrogen atom ([H]) | 95.3 |
| C-H | N#CC[C](O)C(O)CCF + hydrogen atom ([H]) | 96.4 |
| C-O | N#CCC(O)[CH]CCF + hydroxyl radical ([OH]) | 97.7 |
| C-O | N#CC[CH]C(O)CCF + hydroxyl radical ([OH]) | 99.5 |
| C-H | N#CCC(O)C(O)C[CH]F + hydrogen atom ([H]) | 100.4 |
| C-H | N#CCC(O)C(O)[CH]CF + hydrogen atom ([H]) | 101.2 |
| O-H | N#CCC(O)C([O])CCF + hydrogen atom ([H]) | 108.6 |
| O-H | N#CCC([O])C(O)CCF + hydrogen atom ([H]) | 109.0 |
| C-F | [CH2]CC(O)C(O)CC#N + fluorine atom ([F]) | 114.0 |
| C-C | [C]#N + [CH2]C(O)C(O)CCF | 122.5 |

## CSC1CCC(C(C)(C)C)CC1

| bond | radicals formed | enthalpy of homolysis (kcal/mol) |
| --- | --- | --- |
| C-S | C[S] + CC(C)(C)C1CC[CH]CC1 | 72.9 |
| C-S | methyl radical ([CH3]) + CC(C)(C)C1CCC([S])CC1 | 73.6 |
| C-C | CSC1CC[CH]CC1 + tert-butyl radical (C[C](C)C) | 83.4 |
| C-C | CSC1CCC([C](C)C)CC1 + methyl radical ([CH3]) | 85.6 |
| C-H | CS[C]1CCC(C(C)(C)C)CC1 + hydrogen atom ([H]) | 92.6 |
| C-H | [CH2]SC1CCC(C(C)(C)C)CC1 + hydrogen atom ([H]) | 93.2 |
| C-H | CSC1CC[C](C(C)(C)C)CC1 + hydrogen atom ([H]) | 97.5 |
| C-H | CSC1C[CH]C(C(C)(C)C)CC1 + hydrogen atom ([H]) | 98.3 |
| C-H | CSC1[CH]CC(C(C)(C)C)CC1 + hydrogen atom ([H]) | 98.5 |
| C-H | [CH2]C(C)(C)C1CCC(SC)CC1 + hydrogen atom ([H]) | 101.5 |